Tautomers (calculated, gas phase, 298.15 K, ±0.03 eV)

tautomer A	tautomer B	ΔH (A to B) (eV)	ΔG (A to B) (eV)	B at equilibrium (%)
CC(=O)Oc1cc(C(C)=O)cc(C(F)(F)F)c1	C=C(O)c1cc(OC(C)=O)cc(C(F)(F)F)c1	0.505	0.522	<1
CC(=O)Oc1cc(C(C)=O)cc(C(F)(F)F)c1	C=C(O)Oc1cc(C(=C)O)cc(C(F)(F)F)c1	1.578	1.615	<1
CC(=O)Oc1cc(C(C)=O)cc(C(F)(F)F)c1	C=C(O)Oc1cc(C(C)=O)cc(C(F)(F)F)c1	1.083	1.104	<1